Calculated bond lengths and angles (isolated molecules, atoms numbered as in the SMILES, hydrogens last):

**C=C(C)[C@H]1CC[C@H](S)CC1**

bond: length (Å)
C1=C2: 1.336
C2-C3: 1.502
C2-C4: 1.508
C4-C5: 1.531
C5-C6: 1.527
C6-C7: 1.524
C7-S8: 1.817
C7-C9: 1.524
C9-C10: 1.526
C10-C4: 1.531
C1-H11: 1.082
C1-H12: 1.082
C3-H13: 1.088
C3-H14: 1.091
C3-H15: 1.091
C4-H16: 1.096
C5-H17: 1.091
C5-H18: 1.094
C6-H19: 1.090
C6-H20: 1.095
C7-H21: 1.094
S8-H22: 1.339
C9-H23: 1.095
C9-H24: 1.090
C10-H25: 1.091
C10-H26: 1.094

angle: value (degrees)
C1-C2-C3: 121.2
C1-C2-C4: 120.7
C3-C2-C4: 118.1
C2-C4-C5: 112.6
C2-C4-C10: 112.6
C5-C4-C10: 109.3
C4-C5-C6: 111.2
C5-C6-C7: 111.1
C6-C7-S8: 112.2
C6-C7-C9: 111.1
S8-C7-C9: 112.2
C7-C9-C10: 111.2
C9-C10-C4: 111.2

**CC(=O)NN(C)C(=O)O**

bond: length (Å)
C1-C2: 1.504
C2=O3: 1.209
C2-N4: 1.386
N4-N5: 1.385
N5-C6: 1.455
N5-C7: 1.371
C7=O8: 1.207
C7-O9: 1.348
C1-H10: 1.086
C1-H11: 1.087
C1-H12: 1.089
N4-H13: 1.007
C6-H14: 1.086
C6-H15: 1.083
C6-H16: 1.089
O9-H17: 0.963

angle: value (degrees)
C1-C2-O3: 124.0
C1-C2-N4: 114.4
O3-C2-N4: 121.6
C2-N4-N5: 117.5
N4-N5-C6: 115.4
N4-N5-C7: 114.6
C6-N5-C7: 122.9
N5-C7-O8: 124.6
N5-C7-O9: 111.5
O8-C7-O9: 123.8

**C#CCCC(CC#N)(OC)OC**

bond: length (Å)
C1#C2: 1.205
C2-C3: 1.461
C3-C4: 1.530
C4-C5: 1.523
C5-C6: 1.537
C6-C7: 1.460
C7#N8: 1.156
C5-O9: 1.408
O9-C10: 1.420
C5-O11: 1.404
O11-C12: 1.421
C1-H13: 1.061
C3-H14: 1.091
C3-H15: 1.090
C4-H16: 1.090
C4-H17: 1.089
C6-H18: 1.088
C6-H19: 1.089
C10-H20: 1.090
C10-H21: 1.085
C10-H22: 1.092
C12-H23: 1.090
C12-H24: 1.086
C12-H25: 1.090

angle: value (degrees)
C1-C2-C3: 178.4
C2-C3-C4: 111.2
C3-C4-C5: 113.3
C4-C5-C6: 113.2
C4-C5-O9: 105.4
C4-C5-O11: 112.5
C6-C5-O9: 110.4
C6-C5-O11: 103.8
O9-C5-O11: 111.7
C5-C6-C7: 112.3
C6-C7-N8: 178.6
C5-O9-C10: 115.8
C5-O11-C12: 115.6

**CC(=O)Nc1ccc(C(C)C)nn1**

bond: length (Å)
C1-C2: 1.508
C2=O3: 1.215
C2-N4: 1.370
N4-C5: 1.395
C5:C6: 1.399
C6:C7: 1.375
C7:C8: 1.398
C8-C9: 1.508
C9-C10: 1.527
C9-C11: 1.527
C8:N12: 1.332
N12:N13: 1.326
N13:C5: 1.331
C1-H14: 1.089
C1-H15: 1.088
C1-H16: 1.085
N4-H17: 1.007
C6-H18: 1.077
C7-H19: 1.081
C9-H20: 1.093
C10-H21: 1.090
C10-H22: 1.090
C10-H23: 1.089
C11-H24: 1.089
C11-H25: 1.090
C11-H26: 1.090

angle: value (degrees)
C1-C2-O3: 122.3
C1-C2-N4: 114.2
O3-C2-N4: 123.5
C2-N4-C5: 128.3
N4-C5-C6: 124.6
N4-C5-N13: 112.1
C6-C5-N13: 123.3
C5-C6-C7: 115.7
C6-C7-C8: 119.2
C7-C8-C9: 122.4
C7-C8-N12: 121.5
C9-C8-N12: 116.1
C8-C9-C10: 110.7
C8-C9-C11: 110.6

**N#Cc1cc2cccc(CO)c2[nH]1**

bond: length (Å)
N1#C2: 1.159
C2-C3: 1.420
C3:C4: 1.373
C4:C5: 1.427
C5:C6: 1.405
C6:C7: 1.379
C7:C8: 1.410
C8:C9: 1.382
C9-C10: 1.500
C10-O11: 1.426
C9:C12: 1.402
C12:N13: 1.368
N13:C3: 1.379
C12:C5: 1.410
C4-H14: 1.076
C6-H15: 1.081
C7-H16: 1.080
C8-H17: 1.082
C10-H18: 1.092
C10-H19: 1.090
O11-H20: 0.960
N13-H21: 1.006

angle: value (degrees)
N1-C2-C3: 179.4
C2-C3-C4: 129.0
C2-C3-N13: 121.0
C4-C3-N13: 110.0
C3-C4-C5: 106.5
C4-C5-C6: 134.0
C4-C5-C12: 106.9
C6-C5-C12: 119.1
C5-C6-C7: 118.5
C6-C7-C8: 121.2
C7-C8-C9: 122.0
C8-C9-C10: 122.9
C8-C9-C12: 116.3
C10-C9-C12: 120.7

**c1cc2c3c(ccc2cn1)CCCN3**

bond: length (Å)
C1:C2: 1.371
C2:C3: 1.414
C3:C4: 1.430
C4:C5: 1.385
C5:C6: 1.414
C6:C7: 1.368
C7:C8: 1.414
C8:C9: 1.417
C9:N10: 1.313
C5-C11: 1.509
C11-C12: 1.523
C12-C13: 1.517
C13-N14: 1.454
N10:C1: 1.358
C8:C3: 1.412
N14-C4: 1.393
C1-H15: 1.081
C2-H16: 1.081
C6-H17: 1.083
C7-H18: 1.081
C9-H19: 1.085
C11-H20: 1.091
C11-H21: 1.094
C12-H22: 1.089
C12-H23: 1.091
C13-H24: 1.098
C13-H25: 1.089
N14-H26: 1.006

angle: value (degrees)
C2-C1-N10: 124.0
C1-C2-C3: 119.7
C2-C3-C4: 123.8
C2-C3-C8: 116.8
C4-C3-C8: 119.4
C3-C4-C5: 119.4
C3-C4-N14: 119.0
C5-C4-N14: 121.5
C4-C5-C6: 119.8
C4-C5-C11: 120.9
C6-C5-C11: 119.4
C5-C6-C7: 122.1
C6-C7-C8: 119.0
C7-C8-C9: 121.8